Tautomeric equilibria (calculated, gas phase, 298.15 K, from a machine-learned potential, ±0.018 eV):

tautomer A: tautomer B | ΔH (A to B) (eV) | ΔG (A to B) (eV) | B at equilibrium (%)
C#CCC(N)C=C(C)O: C#CCC(N)CC(C)=O | -0.352 | -0.389 | >99
C#CCC(N)CC(=C)O: C#CCC(N)CC(C)=O | -0.424 | -0.474 | >99
CCCNC=CC(=N)O: CCCN=CCC(N)=O | -0.514 | -0.517 | >99
CCCN=CCC(=N)O: CCCN=CCC(N)=O | -0.521 | -0.524 | >99
CCCN=CC=C(N)O: CCCN=CCC(N)=O | -0.306 | -0.327 | >99
CCCNC=CC(N)=O: CCCN=CCC(N)=O | -0.004 | 0.028 | 25
C=C(O)SC=CO: CC(=O)SCC=O | -1.052 | -1.115 | >99
C=C(O)SCC=O: CC(=O)SCC=O | -0.813 | -0.882 | >99
Cc1cn[nH]c(=N)c1: Cc1cnnc(N)c1 | -0.302 | -0.317 | >99
CSC(C)C=CO: CSC(C)CC=O | -0.234 | -0.264 | >99
C#CCNC(=N)S: C#CCNC(N)=S | -0.472 | -0.461 | >99
C#CCN=C(N)S: C#CCNC(N)=S | -0.439 | -0.459 | >99
OCC1CCC=C1O: O=C1CCCC1CO | -0.492 | -0.495 | >99
OCC1=C(O)CCC1: O=C1CCCC1CO | -0.466 | -0.454 | >99
O=c1[nH]c(O)c(CO)[nH]1: O=C1NC(=O)C(CO)N1 | -0.993 | -0.910 | >99
O=C1N=C(O)NC1CO: O=C1NC(=O)C(CO)N1 | -0.745 | -0.757 | >99
OCc1[nH]c(O)nc1O: O=C1NC(=O)C(CO)N1 | -1.161 | -1.121 | >99
OCC1N=C(O)N=C1O: O=C1NC(=O)C(CO)N1 | -1.187 | -1.192 | >99
CCC1OC1=C(O)OC: CCC1OC1C(=O)OC | -1.697 | -1.672 | >99
CNC(=N)CC(C)(C)C: CN=C(N)CC(C)(C)C | 0.036 | 0.049 | 13
CS(=O)CC(N)=C1CO1: CS(=O)CC(=N)C1CO1 | -0.531 | -0.516 | >99
CS(=O)C=C(N)C1CO1: CS(=O)CC(=N)C1CO1 | -0.013 | -0.013 | 62
NN=c1cncn[nH]1: NNc1cncnn1 | -0.092 | -0.098 | 98
N=NC1=CNC=NN1: NNc1cncnn1 | -0.642 | -0.668 | >99
N=NC1=CN=CNN1: NNc1cncnn1 | -1.096 | -1.106 | >99